## Calculated geometry (isolated molecules, Å, at the energy minimum)

### O=C[C@@H](/C=C/[C@H]1CO1)B(O)O, C6H9BO4

20
O=C[C@@H](/C=C/[C@H]1CO1)B(O)O
O 2.3398 -2.7738 -0.6981
H 1.0508 -1.0898 1.0150
C 0.1197 1.2263 0.2540
H -2.3184 -2.7373 0.4048
H 2.2503 -0.9582 -1.5434
C 0.6556 -1.2081 -0.0035
H -0.8220 2.4952 -1.2438
H -0.3101 0.1348 -1.4691
H 0.5393 1.2369 1.2546
C -1.0155 3.4707 0.7096
C 1.8368 -1.6765 -0.8162
C 0.1223 0.1090 -0.4731
H -1.7889 4.1465 0.3677
O 0.2720 3.6820 0.1342
O -0.1147 -3.6718 0.1447
H -1.0114 3.2451 1.7688
H 0.8323 -3.7860 -0.0162
C -0.4510 2.4945 -0.2247
B -0.4463 -2.3609 0.1407
O -1.7404 -1.9787 0.2940

Rotational constants (GHz): 2.175, 0.478, 0.404

### O=C[C@@H](/C=C\[C@H]1CO1)B(O)O, C6H9BO4

20
O=C[C@@H](/C=C\[C@H]1CO1)B(O)O
O -1.1225 -0.5415 -1.7594
H -0.6415 0.1840 2.6334
O 0.0741 -2.0455 0.2174
B -0.4647 0.6342 -1.6703
C -0.0065 0.9808 0.8128
H -0.3672 -3.5133 1.6865
H -1.4096 1.3891 -3.1792
C 1.4095 2.1549 -0.8622
C -0.6454 -2.5192 1.3661
H 1.3381 0.0615 -0.5933
O 1.3841 3.1697 -0.2093
H 1.2838 -1.6586 1.8960
H -0.3826 1.9592 1.0829
H -0.8147 -1.1736 -1.0897
H 2.0150 2.0983 -1.7831
H -1.7028 -2.2894 1.3569
O -0.7315 1.6393 -2.5471
C -0.1614 -0.0191 1.6838
C 0.6401 0.9037 -0.5363
C 0.3058 -1.4145 1.4941

Rotational constants (GHz): 1.685, 0.785, 0.590

### CONC(=O)NCc1ccccc1, C9H12N2O2

25
CONC(=O)NCc1ccccc1
C -2.7412 -1.4325 -0.8600
C 0.3048 1.1372 1.6272
H -0.8558 -3.1416 -3.0966
H -3.1903 -2.4154 -2.7174
N 0.6595 2.4885 1.4603
H 2.9483 3.5346 -0.5465
C 0.6361 -1.1437 0.8479
H 0.8976 -2.5689 -1.4528
H -3.7614 -1.1195 -0.6876
C -1.7561 -1.1113 0.0646
H 3.1602 2.6409 0.9855
C -0.4356 -1.5156 -0.1454
C -1.1103 -2.5711 -2.2146
O -0.4875 0.8336 2.4986
H 1.3742 0.6673 -0.0050
H -1.9997 -0.5483 0.9562
C 2.5324 3.3439 0.4392
H 1.5434 -1.7116 0.6459
N 0.9689 0.2710 0.8263
C -2.4207 -2.1631 -2.0017
H 0.3106 -1.3690 1.8610
C -0.1230 -2.2465 -1.2879
H -0.1514 3.0779 1.5951
H 2.4556 4.2753 0.9977
O 1.2416 2.7879 0.2100

Rotational constants (GHz): 1.584, 0.396, 0.374